**Calculated bond lengths and angles (gas phase, atoms numbered as in the SMILES, hydrogens last)**

C=C(C)[C@@H]1C=CCC[C@H]1F:

{"bond": "C1=C2", "length_angstrom": 1.334}
{"bond": "C2-C3", "length_angstrom": 1.501}
{"bond": "C2-C4", "length_angstrom": 1.517}
{"bond": "C4-C5", "length_angstrom": 1.502}
{"bond": "C5=C6", "length_angstrom": 1.334}
{"bond": "C6-C7", "length_angstrom": 1.499}
{"bond": "C7-C8", "length_angstrom": 1.523}
{"bond": "C8-C9", "length_angstrom": 1.511}
{"bond": "C9-F10", "length_angstrom": 1.399}
{"bond": "C9-C4", "length_angstrom": 1.529}
{"bond": "C1-H11", "length_angstrom": 1.081}
{"bond": "C1-H12", "length_angstrom": 1.081}
{"bond": "C3-H13", "length_angstrom": 1.091}
{"bond": "C3-H14", "length_angstrom": 1.091}
{"bond": "C3-H15", "length_angstrom": 1.088}
{"bond": "C4-H16", "length_angstrom": 1.095}
{"bond": "C5-H17", "length_angstrom": 1.083}
{"bond": "C6-H18", "length_angstrom": 1.083}
{"bond": "C7-H19", "length_angstrom": 1.091}
{"bond": "C7-H20", "length_angstrom": 1.093}
{"bond": "C8-H21", "length_angstrom": 1.092}
{"bond": "C8-H22", "length_angstrom": 1.089}
{"bond": "C9-H23", "length_angstrom": 1.090}

{"angle": "C1-C2-C3", "value_degrees": 122.1}
{"angle": "C1-C2-C4", "value_degrees": 122.3}
{"angle": "C3-C2-C4", "value_degrees": 115.5}
{"angle": "C2-C4-C5", "value_degrees": 113.6}
{"angle": "C2-C4-C9", "value_degrees": 110.2}
{"angle": "C5-C4-C9", "value_degrees": 111.6}
{"angle": "C4-C5-C6", "value_degrees": 124.1}
{"angle": "C5-C6-C7", "value_degrees": 123.2}
{"angle": "C6-C7-C8", "value_degrees": 111.4}
{"angle": "C7-C8-C9", "value_degrees": 110.8}
{"angle": "C8-C9-F10", "value_degrees": 108.3}
{"angle": "C8-C9-C4", "value_degrees": 112.4}
{"angle": "F10-C9-C4", "value_degrees": 108.4}

C=C(C)[C@@H]1CCC=C[C@H]1C(C)C:

{"bond": "C1=C2", "length_angstrom": 1.336}
{"bond": "C2-C3", "length_angstrom": 1.502}
{"bond": "C2-C4", "length_angstrom": 1.507}
{"bond": "C4-C5", "length_angstrom": 1.533}
{"bond": "C5-C6", "length_angstrom": 1.523}
{"bond": "C6-C7", "length_angstrom": 1.500}
{"bond": "C7=C8", "length_angstrom": 1.335}
{"bond": "C8-C9", "length_angstrom": 1.507}
{"bond": "C9-C10", "length_angstrom": 1.541}
{"bond": "C10-C11", "length_angstrom": 1.525}
{"bond": "C10-C12", "length_angstrom": 1.525}
{"bond": "C9-C4", "length_angstrom": 1.537}
{"bond": "C1-H13", "length_angstrom": 1.082}
{"bond": "C1-H14", "length_angstrom": 1.082}
{"bond": "C3-H15", "length_angstrom": 1.088}
{"bond": "C3-H16", "length_angstrom": 1.091}
{"bond": "C3-H17", "length_angstrom": 1.092}
{"bond": "C4-H18", "length_angstrom": 1.095}
{"bond": "C5-H19", "length_angstrom": 1.091}
{"bond": "C5-H20", "length_angstrom": 1.093}
{"bond": "C6-H21", "length_angstrom": 1.095}
{"bond": "C6-H22", "length_angstrom": 1.092}
{"bond": "C7-H23", "length_angstrom": 1.084}
{"bond": "C8-H24", "length_angstrom": 1.084}
{"bond": "C9-H25", "length_angstrom": 1.098}
{"bond": "C10-H26", "length_angstrom": 1.094}
{"bond": "C11-H27", "length_angstrom": 1.090}
{"bond": "C11-H28", "length_angstrom": 1.091}
{"bond": "C11-H29", "length_angstrom": 1.091}
{"bond": "C12-H30", "length_angstrom": 1.091}
{"bond": "C12-H31", "length_angstrom": 1.089}
{"bond": "C12-H32", "length_angstrom": 1.090}

{"angle": "C1-C2-C3", "value_degrees": 121.2}
{"angle": "C1-C2-C4", "value_degrees": 120.8}
{"angle": "C3-C2-C4", "value_degrees": 118.0}
{"angle": "C2-C4-C5", "value_degrees": 112.0}
{"angle": "C2-C4-C9", "value_degrees": 113.0}
{"angle": "C5-C4-C9", "value_degrees": 109.2}
{"angle": "C4-C5-C6", "value_degrees": 110.1}
{"angle": "C5-C6-C7", "value_degrees": 111.1}
{"angle": "C6-C7-C8", "value_degrees": 123.2}
{"angle": "C7-C8-C9", "value_degrees": 124.2}
{"angle": "C8-C9-C10", "value_degrees": 112.5}
{"angle": "C8-C9-C4", "value_degrees": 110.1}
{"angle": "C10-C9-C4", "value_degrees": 112.6}
{"angle": "C9-C10-C11", "value_degrees": 111.4}

C=C(C)[C@@H]1CCC=C[C@@H]1[C@@H]1CO1:

{"bond": "C1=C2", "length_angstrom": 1.335}
{"bond": "C2-C3", "length_angstrom": 1.502}
{"bond": "C2-C4", "length_angstrom": 1.510}
{"bond": "C4-C5", "length_angstrom": 1.526}
{"bond": "C5-C6", "length_angstrom": 1.524}
{"bond": "C6-C7", "length_angstrom": 1.500}
{"bond": "C7=C8", "length_angstrom": 1.334}
{"bond": "C8-C9", "length_angstrom": 1.506}
{"bond": "C9-C10", "length_angstrom": 1.510}
{"bond": "C10-C11", "length_angstrom": 1.459}
{"bond": "C11-O12", "length_angstrom": 1.432}
{"bond": "C9-C4", "length_angstrom": 1.545}
{"bond": "O12-C10", "length_angstrom": 1.432}
{"bond": "C1-H13", "length_angstrom": 1.082}
{"bond": "C1-H14", "length_angstrom": 1.080}
{"bond": "C3-H15", "length_angstrom": 1.092}
{"bond": "C3-H16", "length_angstrom": 1.091}
{"bond": "C3-H17", "length_angstrom": 1.088}
{"bond": "C4-H18", "length_angstrom": 1.097}
{"bond": "C5-H19", "length_angstrom": 1.090}
{"bond": "C5-H20", "length_angstrom": 1.093}
{"bond": "C6-H21", "length_angstrom": 1.095}
{"bond": "C6-H22", "length_angstrom": 1.092}
{"bond": "C7-H23", "length_angstrom": 1.083}
{"bond": "C8-H24", "length_angstrom": 1.083}
{"bond": "C9-H25", "length_angstrom": 1.094}
{"bond": "C10-H26", "length_angstrom": 1.085}
{"bond": "C11-H27", "length_angstrom": 1.083}
{"bond": "C11-H28", "length_angstrom": 1.082}

{"angle": "C1-C2-C3", "value_degrees": 121.2}
{"angle": "C1-C2-C4", "value_degrees": 123.2}
{"angle": "C3-C2-C4", "value_degrees": 115.5}
{"angle": "C2-C4-C5", "value_degrees": 114.9}
{"angle": "C2-C4-C9", "value_degrees": 111.7}
{"angle": "C5-C4-C9", "value_degrees": 110.1}
{"angle": "C4-C5-C6", "value_degrees": 110.3}
{"angle": "C5-C6-C7", "value_degrees": 111.7}
{"angle": "C6-C7-C8", "value_degrees": 123.3}
{"angle": "C7-C8-C9", "value_degrees": 123.8}
{"angle": "C8-C9-C10", "value_degrees": 109.5}
{"angle": "C8-C9-C4", "value_degrees": 111.0}
{"angle": "C10-C9-C4", "value_degrees": 112.8}
{"angle": "C9-C10-C11", "value_degrees": 122.2}

C=C(C)[C@@H]1CCC=C[C@@H]1[C@H]1CO1:

{"bond": "C1=C2", "length_angstrom": 1.335}
{"bond": "C2-C3", "length_angstrom": 1.501}
{"bond": "C2-C4", "length_angstrom": 1.510}
{"bond": "C4-C5", "length_angstrom": 1.526}
{"bond": "C5-C6", "length_angstrom": 1.523}
{"bond": "C6-C7", "length_angstrom": 1.499}
{"bond": "C7=C8", "length_angstrom": 1.334}
{"bond": "C8-C9", "length_angstrom": 1.506}
{"bond": "C9-C10", "length_angstrom": 1.510}
{"bond": "C10-C11", "length_angstrom": 1.461}
{"bond": "C11-O12", "length_angstrom": 1.431}
{"bond": "C9-C4", "length_angstrom": 1.545}
{"bond": "O12-C10", "length_angstrom": 1.431}
{"bond": "C1-H13", "length_angstrom": 1.081}
{"bond": "C1-H14", "length_angstrom": 1.080}
{"bond": "C3-H15", "length_angstrom": 1.092}
{"bond": "C3-H16", "length_angstrom": 1.090}
{"bond": "C3-H17", "length_angstrom": 1.088}
{"bond": "C4-H18", "length_angstrom": 1.098}
{"bond": "C5-H19", "length_angstrom": 1.090}
{"bond": "C5-H20", "length_angstrom": 1.093}
{"bond": "C6-H21", "length_angstrom": 1.095}
{"bond": "C6-H22", "length_angstrom": 1.092}
{"bond": "C7-H23", "length_angstrom": 1.083}
{"bond": "C8-H24", "length_angstrom": 1.084}
{"bond": "C9-H25", "length_angstrom": 1.094}
{"bond": "C10-H26", "length_angstrom": 1.085}
{"bond": "C11-H27", "length_angstrom": 1.082}
{"bond": "C11-H28", "length_angstrom": 1.084}

{"angle": "C1-C2-C3", "value_degrees": 121.3}
{"angle": "C1-C2-C4", "value_degrees": 122.9}
{"angle": "C3-C2-C4", "value_degrees": 115.8}
{"angle": "C2-C4-C5", "value_degrees": 114.7}
{"angle": "C2-C4-C9", "value_degrees": 111.6}
{"angle": "C5-C4-C9", "value_degrees": 110.0}
{"angle": "C4-C5-C6", "value_degrees": 110.8}
{"angle": "C5-C6-C7", "value_degrees": 111.5}
{"angle": "C6-C7-C8", "value_degrees": 123.0}
{"angle": "C7-C8-C9", "value_degrees": 124.1}
{"angle": "C8-C9-C10", "value_degrees": 109.6}
{"angle": "C8-C9-C4", "value_degrees": 111.3}
{"angle": "C10-C9-C4", "value_degrees": 112.9}
{"angle": "C9-C10-C11", "value_degrees": 120.5}

C=C(C)[C@@H]1CCC=C[C@H]1[C@H]1CO1:

{"bond": "C1=C2", "length_angstrom": 1.335}
{"bond": "C2-C3", "length_angstrom": 1.502}
{"bond": "C2-C4", "length_angstrom": 1.509}
{"bond": "C4-C5", "length_angstrom": 1.531}
{"bond": "C5-C6", "length_angstrom": 1.523}
{"bond": "C6-C7", "length_angstrom": 1.500}
{"bond": "C7=C8", "length_angstrom": 1.334}
{"bond": "C8-C9", "length_angstrom": 1.506}
{"bond": "C9-C10", "length_angstrom": 1.506}
{"bond": "C10-C11", "length_angstrom": 1.458}
{"bond": "C11-O12", "length_angstrom": 1.433}
{"bond": "C9-C4", "length_angstrom": 1.537}
{"bond": "O12-C10", "length_angstrom": 1.431}
{"bond": "C1-H13", "length_angstrom": 1.082}
{"bond": "C1-H14", "length_angstrom": 1.082}
{"bond": "C3-H15", "length_angstrom": 1.091}
{"bond": "C3-H16", "length_angstrom": 1.091}
{"bond": "C3-H17", "length_angstrom": 1.088}
{"bond": "C4-H18", "length_angstrom": 1.096}
{"bond": "C5-H19", "length_angstrom": 1.091}
{"bond": "C5-H20", "length_angstrom": 1.093}
{"bond": "C6-H21", "length_angstrom": 1.092}
{"bond": "C6-H22", "length_angstrom": 1.094}
{"bond": "C7-H23", "length_angstrom": 1.083}
{"bond": "C8-H24", "length_angstrom": 1.084}
{"bond": "C9-H25", "length_angstrom": 1.095}
{"bond": "C10-H26", "length_angstrom": 1.087}
{"bond": "C11-H27", "length_angstrom": 1.083}
{"bond": "C11-H28", "length_angstrom": 1.082}

{"angle": "C1-C2-C3", "value_degrees": 121.2}
{"angle": "C1-C2-C4", "value_degrees": 120.9}
{"angle": "C3-C2-C4", "value_degrees": 117.9}
{"angle": "C2-C4-C5", "value_degrees": 112.4}
{"angle": "C2-C4-C9", "value_degrees": 112.6}
{"angle": "C5-C4-C9", "value_degrees": 109.4}
{"angle": "C4-C5-C6", "value_degrees": 110.5}
{"angle": "C5-C6-C7", "value_degrees": 111.1}
{"angle": "C6-C7-C8", "value_degrees": 123.0}
{"angle": "C7-C8-C9", "value_degrees": 124.0}
{"angle": "C8-C9-C10", "value_degrees": 109.3}
{"angle": "C8-C9-C4", "value_degrees": 111.5}
{"angle": "C10-C9-C4", "value_degrees": 110.7}
{"angle": "C9-C10-C11", "value_degrees": 122.2}

C=C(C)[C@@H]1CCC=C[C@@H]1CO:

{"bond": "C1=C2", "length_angstrom": 1.338}
{"bond": "C2-C3", "length_angstrom": 1.502}
{"bond": "C2-C4", "length_angstrom": 1.510}
{"bond": "C4-C5", "length_angstrom": 1.526}
{"bond": "C5-C6", "length_angstrom": 1.524}
{"bond": "C6-C7", "length_angstrom": 1.499}
{"bond": "C7=C8", "length_angstrom": 1.334}
{"bond": "C8-C9", "length_angstrom": 1.504}
{"bond": "C9-C10", "length_angstrom": 1.532}
{"bond": "C10-O11", "length_angstrom": 1.416}
{"bond": "C9-C4", "length_angstrom": 1.547}
{"bond": "C1-H12", "length_angstrom": 1.082}
{"bond": "C1-H13", "length_angstrom": 1.081}
{"bond": "C3-H14", "length_angstrom": 1.088}
{"bond": "C3-H15", "length_angstrom": 1.091}
{"bond": "C3-H16", "length_angstrom": 1.091}
{"bond": "C4-H17", "length_angstrom": 1.097}
{"bond": "C5-H18", "length_angstrom": 1.093}
{"bond": "C5-H19", "length_angstrom": 1.090}
{"bond": "C6-H20", "length_angstrom": 1.092}
{"bond": "C6-H21", "length_angstrom": 1.095}
{"bond": "C7-H22", "length_angstrom": 1.083}
{"bond": "C8-H23", "length_angstrom": 1.084}
{"bond": "C9-H24", "length_angstrom": 1.094}
{"bond": "C10-H25", "length_angstrom": 1.089}
{"bond": "C10-H26", "length_angstrom": 1.095}
{"bond": "O11-H27", "length_angstrom": 0.961}

{"angle": "C1-C2-C3", "value_degrees": 121.3}
{"angle": "C1-C2-C4", "value_degrees": 123.1}
{"angle": "C3-C2-C4", "value_degrees": 115.6}
{"angle": "C2-C4-C5", "value_degrees": 114.6}
{"angle": "C2-C4-C9", "value_degrees": 112.7}
{"angle": "C5-C4-C9", "value_degrees": 110.0}
{"angle": "C4-C5-C6", "value_degrees": 110.4}
{"angle": "C5-C6-C7", "value_degrees": 111.6}
{"angle": "C6-C7-C8", "value_degrees": 123.1}
{"angle": "C7-C8-C9", "value_degrees": 124.3}
{"angle": "C8-C9-C10", "value_degrees": 109.2}
{"angle": "C8-C9-C4", "value_degrees": 110.3}
{"angle": "C10-C9-C4", "value_degrees": 114.4}
{"angle": "C9-C10-O11", "value_degrees": 113.8}